**Computed proton affinities (isolated molecules, 298.15 K, ±0.6 kcal/mol)**

COCC1NC(=O)C1CC(=O)O

| ion formed | atom | proton affinity (kcal/mol) |
| --- | --- | --- |
| COCC1NC(=[OH+])C1CC(=O)O | O | 217.5 |
| C[OH+]CC1NC(=O)C1CC(=O)O | O | 207.9 |

COCC1NC(=O)C1N

| ion formed | atom | proton affinity (kcal/mol) |
| --- | --- | --- |
| COCC1NC(=O)C1[NH3+] | N | 220.4 |
| COCC1NC(=[OH+])C1N | O | 212.4 |

COc1ccc(C2CC(=O)N2)cc1

| ion formed | atom | proton affinity (kcal/mol) |
| --- | --- | --- |
| COc1ccc(C2CC(=[OH+])N2)cc1 | O | 211.4 |
| C[OH+]c1ccc(C2CC(=O)N2)cc1 | O | 185.2 |

COc1ccc(C2NC(=O)C2S(C)=O)cc1

| ion formed | atom | proton affinity (kcal/mol) |
| --- | --- | --- |
| COc1ccc(C2NC(=O)C2S(C)=[OH+])cc1 | O | 217.9 |
| COc1ccc(C2NC(=[OH+])C2S(C)=O)cc1 | O | 212.0 |
| C[OH+]c1ccc(C2NC(=O)C2S(C)=O)cc1 | O | 187.1 |